# Calculated bonds broken and formed (isolated molecules, 298.15 K, bond dissociation enthalpies in kcal/mol, ±0.5 kcal/mol)

CCC(Cl)[N+](=O)[O-] + chloromethane (CCl) → CCCC(Cl)[N+](=O)[O-] + hydrogen chloride (Cl); broken C-H in CCC(Cl)[N+](=O)[O-] 102.4, C-Cl in chloromethane (CCl) 83.6; formed C-C in CCCC(Cl)[N+](=O)[O-] 90.4, H-Cl in hydrogen chloride (Cl) 103.0; ΔH 186.0 - 193.4 = -7.4 kcal/mol

CC=CC(=O)CC(=O)OC + hydrogen sulfide (S) → CC=CC(=O)CS + methyl formate (COC=O); broken C-C in CC=CC(=O)CC(=O)OC 86.2, S-H in hydrogen sulfide (S) 90.9; formed C-S in CC=CC(=O)CS 68.0, C-H in methyl formate (COC=O) 99.4; ΔH 177.1 - 167.4 = 9.7 kcal/mol

CC(=O)C1CCC(OC(F)(F)F)C1 + hydrogen sulfide (S) → CC(=O)S + trifluoromethoxycyclopentane (FC(F)(F)OC1CCCC1); broken C-C in CC(=O)C1CCC(OC(F)(F)F)C1 81.0, S-H in hydrogen sulfide (S) 90.9; formed C-S in CC(=O)S 74.1, C-H in trifluoromethoxycyclopentane (FC(F)(F)OC1CCCC1) 96.7; ΔH 171.9 - 170.8 = 1.1 kcal/mol

O=CCC=CC(=O)CBr + ammonia (N) → NC=CCC=O + O=CCBr; broken C-C in O=CCC=CC(=O)CBr 95.9, N-H in ammonia (N) 107.2; formed C-N in NC=CCC=O 104.7, C-H in O=CCBr 88.7; ΔH 203.1 - 193.4 = 9.7 kcal/mol